Calculated reaction enthalpies from bond strengths (gas phase, 298.15 K, bond dissociation enthalpies in kcal/mol, ±0.5 kcal/mol)

CCc1cc(O)cc(F)c1 + Cl → CCCl + Oc1cccc(F)c1: ΔH 8.1 kcal/mol
  broken: C-C in CCc1cc(O)cc(F)c1 102.7, Cl-H in Cl 103.0
  formed: C-Cl in CCCl 84.7, C-H in Oc1cccc(F)c1 112.9